Calculated positions (Å) and forces (eV/Å, ±0.009), one bond to hydrogen stretched or pressed. Atoms in the order of the SMILES, hydrogens last

molecule             bond    relaxed length (Å)  length (Å)  force on H, away from its neighbour (eV/Å)  energy above the relaxed shape (eV)
O=C(CS)[C@H](O)CCO   C3–H11  1.086               1.410       -4.538                                      1.003
OCCC(O)(O)OC(F)(F)F  C2–H14  1.089               1.416       -4.413                                      0.977

O=C(CS)[C@H](O)CCO:

O1: at (-0.190, -2.075, -0.145); force (-0.032, 0.042, 0.090)
C2: at (0.381, -1.016, 0.011); force (-0.036, -0.318, -0.360)
C3: at (1.617, -0.676, -0.776); force (0.102, -1.846, -3.390)
S4: at (3.083, -1.214, 0.152); force (-0.155, 0.008, -0.164)
C5: at (-0.083, -0.069, 1.109); force (0.018, 0.058, 0.042)
O6: at (-1.176, -0.641, 1.781); force (0.043, 0.029, -0.023)
C7: at (-0.465, 1.323, 0.608); force (-0.015, -0.006, -0.020)
C8: at (-1.518, 1.287, -0.474); force (-0.014, 0.026, 0.001)
O9: at (-0.912, 0.719, -1.634); force (-0.004, 0.011, 0.006)
H10: at (1.726, 0.395, -0.916); force (0.006, -0.070, -0.239)
H11: at (1.562, -1.311, -2.034); force (0.072, 2.101, 4.024)
H12: at (2.749, -2.509, 0.192); force (0.002, 0.011, 0.019)
H13: at (0.765, 0.036, 1.794); force (-0.001, -0.002, 0.014)
H14: at (-1.291, -1.518, 1.390); force (-0.008, -0.029, -0.012)
H15: at (-0.843, 1.877, 1.466); force (-0.004, 0.001, 0.002)
H16: at (0.417, 1.850, 0.241); force (0.010, 0.003, -0.006)
H17: at (-1.872, 2.298, -0.689); force (0.004, -0.013, 0.006)
H18: at (-2.363, 0.683, -0.142); force (-0.003, -0.005, 0.001)
H19: at (-1.600, 0.414, -2.226); force (0.013, -0.001, 0.006)

OCCC(O)(O)OC(F)(F)F:

O1: at (-0.076, 0.456, 2.231); force (0.247, -0.304, -0.186)
C2: at (1.046, -0.176, 1.603); force (-0.981, -3.305, -0.511)
C3: at (1.322, 0.543, 0.302); force (-0.120, -0.338, -0.025)
C4: at (0.145, 0.541, -0.655); force (-0.020, -0.098, -0.036)
O5: at (-0.959, 1.216, -0.204); force (-0.017, 0.036, 0.009)
O6: at (0.547, 1.082, -1.846); force (-0.007, 0.020, -0.008)
O7: at (-0.162, -0.883, -0.837); force (-0.023, 0.048, -0.092)
C8: at (-1.352, -1.233, -1.339); force (0.038, 0.021, 0.042)
F9: at (-1.263, -2.480, -1.782); force (-0.008, 0.000, -0.006)
F10: at (-2.329, -1.205, -0.428); force (-0.003, -0.001, -0.008)
F11: at (-1.747, -0.461, -2.359); force (-0.015, 0.002, -0.022)
H12: at (-0.375, -0.092, 2.958); force (0.036, 0.009, 0.001)
H13: at (1.922, -0.107, 2.251); force (-0.102, -0.310, -0.021)
H14: at (0.760, -1.540, 1.355); force (0.974, 4.233, 0.783)
H15: at (1.571, 1.587, 0.486); force (-0.009, 0.011, 0.070)
H16: at (2.165, 0.071, -0.199); force (0.002, -0.001, 0.008)
H17: at (-1.039, 1.038, 0.746); force (-0.009, -0.012, -0.007)
H18: at (-0.244, 1.326, -2.336); force (0.017, -0.009, 0.007)